Bond strengths of 1-cyanomethylnaphthalene (N#CCc1cccc2ccccc12), calculated (gas phase, 298.15 K, from a machine-learned potential, ±2 kJ/mol)

bond: radicals formed | bond dissociation enthalpy (kJ/mol)
- C-H: N#C[CH]c1cccc2ccccc12 + hydrogen atom ([H]) | 342.7
- C-C: [CH2]C#N + [c]1cccc2ccccc12 | 399.8
- C-C: [C]#N + [CH2]c1cccc2ccccc12 | 446.6
- C-H: N#CCc1cccc2ccc[c]c12 + hydrogen atom ([H]) | 467.4
- C-H: N#CCc1cccc2cc[c]cc12 + hydrogen atom ([H]) | 472.2
- C-H: N#CCc1cccc2c[c]ccc12 + hydrogen atom ([H]) | 473.1
- C-H: N#CCc1c[c]cc2ccccc12 + hydrogen atom ([H]) | 473.4
- C-H: N#CCc1cccc2[c]cccc12 + hydrogen atom ([H]) | 473.6
- C-H: N#CCc1[c]ccc2ccccc12 + hydrogen atom ([H]) | 474.6
- C-H: N#CCc1cc[c]c2ccccc12 + hydrogen atom ([H]) | 474.6